# Calculated reaction enthalpies from bond strengths (isolated molecules, 298.15 K, bond dissociation enthalpies in kcal/mol, ±0.4 kcal/mol)

N#CC=CBr + [H][H] -> C#N + C=CBr: ΔH -3.4 kcal/mol
  broken: C-C in N#CC=CBr 128.9, H-H in [H][H] 104.1
  formed: C-H in C#N 126.3, C-H in C=CBr 110.1

C#CC1NC1C(=O)O + [H][H] -> C#C + O=C(O)C1CN1: ΔH -5.3 kcal/mol
  broken: C-C in C#CC1NC1C(=O)O 129.0, H-H in [H][H] 104.1
  formed: C-H in C#C 133.2, C-H in O=C(O)C1CN1 105.2